**Conformers (calculated, isolated molecules, atoms numbered as in the SMILES, hydrogens last, machine-learned potential, ±0.1 kcal/mol)**

**C=CO[C@H](/C=C/c1ccc(N)cc1)C(=O)OC**

{"conformer": "1", "shape": "C1-C2-O3-C4 0°; C2-O3-C4-C5 -173°; O3-C4-C5-C6 131°; C5-C6-C7-C8 -6°; C9-C10-N11-H26 -27°", "delta_e_kcal_per_mol": 0.00}
{"conformer": "2", "shape": "C1-C2-O3-C4 0°; C2-O3-C4-C5 -171°; O3-C4-C5-C6 -4°; C5-C6-C7-C8 179°; C9-C10-N11-H26 156°", "delta_e_kcal_per_mol": 0.25}
{"conformer": "3", "shape": "C1-C2-O3-C4 0°; C2-O3-C4-C5 -168°; O3-C4-C5-C6 -7°; C5-C6-C7-C8 172°; C9-C10-N11-H26 26°", "delta_e_kcal_per_mol": 0.75}
{"conformer": "4", "shape": "C1-C2-O3-C4 -1°; C2-O3-C4-C5 -168°; O3-C4-C5-C6 -141°; C5-C6-C7-C8 -180°; C9-C10-N11-H26 -26°", "delta_e_kcal_per_mol": 1.12}
{"conformer": "5", "shape": "C1-C2-O3-C4 -1°; C2-O3-C4-C5 -168°; O3-C4-C5-C6 -137°; C5-C6-C7-C8 -177°; C9-C10-N11-H26 157°", "delta_e_kcal_per_mol": 1.15}

**C=CO[C@H](/C=C\c1ccc(N)cc1)C(=O)OC**

{"conformer": "1", "shape": "C1-C2-O3-C4 0°; C2-O3-C4-C5 -78°; O3-C4-C5-C6 134°; C5-C6-C7-C8 39°; C9-C10-N11-H26 156°", "delta_e_kcal_per_mol": 0.00}
{"conformer": "2", "shape": "C1-C2-O3-C4 1°; C2-O3-C4-C5 -171°; O3-C4-C5-C6 100°; C5-C6-C7-C8 146°; C9-C10-N11-H26 27°", "delta_e_kcal_per_mol": 0.49}
{"conformer": "3", "shape": "C1-C2-O3-C4 -166°; C2-O3-C4-C5 -173°; O3-C4-C5-C6 135°; C5-C6-C7-C8 37°; C9-C10-N11-H26 -26°", "delta_e_kcal_per_mol": 1.74}
{"conformer": "4", "shape": "C1-C2-O3-C4 -4°; C2-O3-C4-C5 -153°; O3-C4-C5-C6 -93°; C5-C6-C7-C8 -137°; C9-C10-N11-H26 157°", "delta_e_kcal_per_mol": 2.70}
{"conformer": "5", "shape": "C1-C2-O3-C4 -5°; C2-O3-C4-C5 -155°; O3-C4-C5-C6 -90°; C5-C6-C7-C8 -133°; C9-C10-N11-H26 -26°", "delta_e_kcal_per_mol": 2.97}

**CC(=O)c1nc(C(=O)O)sc1Cl**

{"conformer": "1", "shape": "C1-C2-C4-N5 1°; N5-C6-C7-O8 180°; C6-C7-O9-H16 0°; hydrogen bond O9-H···N5 2.14 Å", "delta_e_kcal_per_mol": 0.00}
{"conformer": "2", "shape": "C1-C2-C4-N5 -1°; N5-C6-C7-O8 -179°; C6-C7-O9-H16 -180°", "delta_e_kcal_per_mol": 0.97}